## Conformers of N#Cc1cn(CN[C@H]2CC[C@@H](C(F)(F)F)C2)nn1, computed (isolated molecules, atoms numbered as in the SMILES, hydrogens last, ±0.1 kcal/mol)

| conformer | shape | ΔE (kcal/mol) |
| --- | --- | --- |
| 1 | C4-N5-C6-N7 -78°; N5-C6-N7-C8 -57°; C6-N7-C8-C9 -180°; C10-C11-C12-F13 -64° | 0.00 |
| 2 | C4-N5-C6-N7 110°; N5-C6-N7-C8 -55°; C6-N7-C8-C9 -179°; C10-C11-C12-F13 176° | 0.02 |
| 3 | C4-N5-C6-N7 -110°; N5-C6-N7-C8 56°; C6-N7-C8-C9 65°; C10-C11-C12-F13 -64° | 0.05 |
| 4 | C4-N5-C6-N7 73°; N5-C6-N7-C8 58°; C6-N7-C8-C9 160°; C10-C11-C12-F13 -64° | 0.24 |
| 5 | C4-N5-C6-N7 -54°; N5-C6-N7-C8 -80°; C6-N7-C8-C9 79°; C10-C11-C12-F13 -65° | 0.88 |